# Torsional energies of CS/C=C/C(C)=O, computed (isolated molecules, the rest relaxed at each angle, atoms numbered as in the SMILES, hydrogens last, from a machine-learned potential, ±0.1 kcal/mol)

C1-S2-C3-C4 angle (degrees)  relative energy (kcal/mol)
0                            0.0
30                           2.2
60                           6.3
90                           6.8
120                          4.5
150                          2.3
180                          1.6
210                          2.3
240                          4.5
270                          6.8
300                          6.3
330                          2.2